Isomers (calculated, gas phase, 298.15 K)

**C7H13NOSi (±0.5 kcal/mol)**

| isomer | relative enthalpy (kcal/mol) |
| --- | --- |
| CC(C)(C)c1cc([SiH3])on1 | 29.8 |
| CC[Si](C)(C)c1ccno1 | 7.5 |
| Cc1cc([Si](C)(C)C)on1 | 0.1 |
| Cc1cc([Si](C)(C)C)no1 | 0.0 |

**C7H10O4 (±0.5 kcal/mol)**

| isomer | relative enthalpy (kcal/mol) |
| --- | --- |
| C#C[C@H](O)[C@H](O)CC(=O)OC | 49.4 |
| C#CCC[C@](O)(OC)C(=O)O | 45.7 |
| C=CCCOC(=O)OCC=O | 29.6 |
| CCC(=O)OC(=O)C[C@H]1CO1 | 28.5 |
| CC(=O)CC(=O)C[C@H](O)C=O | 20.8 |
| COC(=O)C/C=C\OC(C)=O | 13.1 |
| CC(=O)O/C=C/COC(C)=O | 10.9 |
| C=CC[C@H](C(=O)O)C(=O)OC | 8.5 |
| C=CC(OC(C)=O)OC(C)=O | 8.3 |
| CC(=O)[C@H]1CO[C@H](C(=O)O)C1 | 7.1 |
| COC(=O)C/C=C/CC(=O)O | 5.9 |
| COC(=O)/C=C(/C)CC(=O)O | 0.0 |

**C8H8O4 (±0.2 kcal/mol)**

| isomer | relative enthalpy (kcal/mol) |
| --- | --- |
| C=C/C=C(\C=O)C(=O)OC(C)=O | 1.6 |
| C=C/C=C(/C=O)C(=O)OC(C)=O | 0.0 |